Reaction thermochemistry, calculated (isolated molecules, 298.15 K, ±0.8 kcal/mol)

reaction,type,heat of reaction (kcal/mol)
C[Si](C)(C)C1NC1c1ccco1 + nitric acid (O[N+](=O)[O-]) → C[Si](C)(C)C1NC1c1cc([N+](=O)[O-])co1 + water (O),nitration of the aromatic ring with nitric acid,-27.2